## Acidities (computed, gas phase, 298.15 K, from a machine-learned potential, ±2 kJ/mol)

### CS(=O)(=O)c1ccncc1O

ion formed                atom  deprotonation enthalpy (kJ/mol)
CS(=O)(=O)c1ccncc1[O-]    O     1374.8
[CH2-]S(=O)(=O)c1ccncc1O  C     1462.4

### CS(=O)(=O)c1ccncc1S

ion formed                atom  deprotonation enthalpy (kJ/mol)
CS(=O)(=O)c1ccncc1[S-]    S     1349.8
[CH2-]S(=O)(=O)c1ccncc1S  C     1468.8

### CS(=O)(=O)c1ccncc1S(C)(=O)=O

ion formed                         atom  deprotonation enthalpy (kJ/mol)
[CH2-]S(=O)(=O)c1ccncc1S(C)(=O)=O  C     1461.8
[CH2-]S(=O)(=O)c1cnccc1S(C)(=O)=O  C     1471.7

### CS(=O)(=O)c1cnccc1-c1ccccc1

ion formed                        atom  deprotonation enthalpy (kJ/mol)
[CH2-]S(=O)(=O)c1cnccc1-c1ccccc1  C     1497.2

### CS(=O)(=O)c1cnccc1Br

ion formed                 atom  deprotonation enthalpy (kJ/mol)
[CH2-]S(=O)(=O)c1cnccc1Br  C     1483.7

### CS(=O)(=O)c1cnccc1C#N

ion formed                  atom  deprotonation enthalpy (kJ/mol)
[CH2-]S(=O)(=O)c1cnccc1C#N  C     1465.9